# Proton affinities of CC(=O)Nc1coc(NC(C)=O)n1 (calculated, gas phase, 298.15 K, ±2 kJ/mol)

ion formed	atom	proton affinity (kJ/mol)
CC(=O)Nc1coc(NC(C)=O)[nH+]1	N	939.6
CC(=O)Nc1nc(NC(C)=[OH+])co1	O	901.3
CC(=O)Nc1coc(NC(C)=[OH+])n1	O	897.3